**Conformers (computed, gas phase, atoms numbered as in the SMILES, hydrogens last, from a machine-learned potential, ±0.4 kJ/mol)**

**CC[C@@H](/C=C/[C@H]1CC[C@@H]2CCC[C@@H]2C1)Oc1c[nH]cc1Cl**

conformer	shape	energy above the lowest (kJ/mol)
1	C1-C2-C3-C4 65°; C2-C3-C4-C5 -129°; C4-C5-C6-C7 120°; C2-C3-O15-C16 168°; C3-O15-C16-C17 108°; C5 on C6 equatorial; C10 on C9 equatorial; C12 on C13 axial	0.00
2	C1-C2-C3-C4 178°; C2-C3-C4-C5 -113°; C4-C5-C6-C7 114°; C2-C3-O15-C16 163°; C3-O15-C16-C17 3°; C5 on C6 equatorial; C10 on C9 equatorial; C12 on C13 axial	0.21
3	C1-C2-C3-C4 -65°; C2-C3-C4-C5 110°; C4-C5-C6-C7 -5°; C2-C3-O15-C16 159°; C3-O15-C16-C17 8°; C5 on C6 equatorial; C10 on C9 equatorial; C12 on C13 axial	4.58
4	C1-C2-C3-C4 59°; C2-C3-C4-C5 102°; C4-C5-C6-C7 -122°; C2-C3-O15-C16 151°; C3-O15-C16-C17 106°; C5 on C6 equatorial; C10 on C9 equatorial; C12 on C13 axial	9.05
5	C1-C2-C3-C4 -57°; C2-C3-C4-C5 126°; C4-C5-C6-C7 120°; C2-C3-O15-C16 82°; C3-O15-C16-C17 78°; C5 on C6 equatorial; C10 on C9 equatorial; C12 on C13 axial	9.27

**C(=N/c1ccccc1)/c1ncco1**

conformer	shape	energy above the lowest (kJ/mol)
1	C1-N2-C3-C4 92°; N2-C1-C9-N10 179°	0.00
2	C1-N2-C3-C4 91°; N2-C1-C9-N10 1°	4.85